## Reaction enthalpies from bond strengths, calculated (gas phase, 298.15 K, bond dissociation enthalpies in kcal/mol, machine-learned potential, ±0.5 kcal/mol)

Sc1cnncn1 + ClCl (chlorine) → Sc1ncnnc1Cl + Cl (hydrogen chloride)
Broken: C-H in Sc1cnncn1 108.5, Cl-Cl in ClCl (chlorine) 57.8
Formed: C-Cl in Sc1ncnnc1Cl 92.1, H-Cl in Cl (hydrogen chloride) 103.0
ΔH = 166.3 - 195.1 = -28.8 kcal/mol

c1[nH]cc2c1OCO2 + ClCl (chlorine) → Cl (hydrogen chloride) + Clc1[nH]cc2c1OCO2
Broken: H-C in c1[nH]cc2c1OCO2 120.3, Cl-Cl in ClCl (chlorine) 57.8
Formed: H-Cl in Cl (hydrogen chloride) 103.0, C-Cl in Clc1[nH]cc2c1OCO2 100.8
ΔH = 178.1 - 203.8 = -25.7 kcal/mol